Electron affinities of radicals, calculated (gas phase, 298.15 K, machine-learned potential, ±0.5 kcal/mol):

radical: anion, electron affinity (kcal/mol)
N[CH]C(=O)CO: N[CH-]C(=O)CO, 33.4
NCC(=O)[CH]O: NCC(=O)[CH-]O, 37.5
CC(=O)CC=CC(=O)[CH]OC(C)=O: CC(=O)CC=CC(=O)[CH-]OC(C)=O, 54.1
NCC(=O)C[O]: NCC(=O)C[O-], 55.7
[CH2]C(=O)OCC(=O)C=CCC(C)=O: [CH2-]C(=O)OCC(=O)C=CCC(C)=O, 56.0
[CH2]C(=O)CC=CC(=O)COC(C)=O: [CH2-]C(=O)CC=CC(=O)COC(C)=O, 56.0
[CH2]S(=O)(=O)c1ccc(CO)nn1: [CH2-]S(=O)(=O)c1ccc(CO)nn1, 63.1
CC(=O)[CH]C=CC(=O)COC(C)=O: CC(=O)[CH-]C=CC(=O)COC(C)=O, 64.0
CS(=O)(=O)c1ccc(C[O])nn1: CS(=O)(=O)c1ccc(C[O-])nn1, 65.5